## Conformers, computed (gas phase, atoms numbered as in the SMILES, hydrogens last, machine-learned potential, ±0.4 kJ/mol)

### CC(=O)CC[C@H](C)OC(=O)Cc1ccc(C)cc1

conformer: shape | relative energy (kJ/mol)
- 1: C1-C2-C4-C5 161°; C2-C4-C5-C6 -83°; C4-C5-C6-C7 -172°; C5-C6-O8-C9 -91°; C6-O8-C9-O10 -2° | 0.0
- 2: C1-C2-C4-C5 -52°; C2-C4-C5-C6 -73°; C4-C5-C6-C7 175°; C5-C6-O8-C9 -150°; C6-O8-C9-O10 -6° | 3.1
- 3: C1-C2-C4-C5 178°; C2-C4-C5-C6 178°; C4-C5-C6-C7 -177°; C5-C6-O8-C9 -156°; C6-O8-C9-O10 6° | 7.1
- 4: C1-C2-C4-C5 -138°; C2-C4-C5-C6 75°; C4-C5-C6-C7 66°; C5-C6-O8-C9 -82°; C6-O8-C9-O10 -5° | 9.3
- 5: C1-C2-C4-C5 54°; C2-C4-C5-C6 59°; C4-C5-C6-C7 179°; C5-C6-O8-C9 -150°; C6-O8-C9-O10 -5° | 10.2

### CC(=O)CC[C@H](C)OC(=O)Cc1ccc(N)cc1

- 1: C1-C2-C4-C5 -164°; C2-C4-C5-C6 67°; C4-C5-C6-C7 178°; C5-C6-O8-C9 -151°; C6-O8-C9-O10 -6° | 0.0
- 2: C1-C2-C4-C5 -177°; C2-C4-C5-C6 -176°; C4-C5-C6-C7 -180°; C5-C6-O8-C9 -103°; C6-O8-C9-O10 -9° | 1.5
- 3: C1-C2-C4-C5 -178°; C2-C4-C5-C6 177°; C4-C5-C6-C7 61°; C5-C6-O8-C9 -77°; C6-O8-C9-O10 -11° | 2.5
- 4: C1-C2-C4-C5 -160°; C2-C4-C5-C6 66°; C4-C5-C6-C7 -177°; C5-C6-O8-C9 -99°; C6-O8-C9-O10 4° | 10.7

### CC(=O)NCC(=O)OC(C)C

- 1: C1-C2-N4-C5 180°; C2-N4-C5-C6 -180°; N4-C5-C6-O7 1°; C5-C6-O8-C9 -179°; C6-O8-C9-C10 -157° | 0.0
- 2: C1-C2-N4-C5 167°; C2-N4-C5-C6 -84°; N4-C5-C6-O7 -8°; C5-C6-O8-C9 180°; C6-O8-C9-C10 -157° | 4.1
- 3: C1-C2-N4-C5 168°; C2-N4-C5-C6 -98°; N4-C5-C6-O7 -7°; C5-C6-O8-C9 -180°; C6-O8-C9-C10 -158° | 4.2
- 4: C1-C2-N4-C5 -167°; C2-N4-C5-C6 89°; N4-C5-C6-O7 7°; C5-C6-O8-C9 -179°; C6-O8-C9-C10 -157° | 4.5
- 5: C1-C2-N4-C5 -180°; C2-N4-C5-C6 180°; N4-C5-C6-O7 0°; C5-C6-O8-C9 180°; C6-O8-C9-C10 64° | 10.1

### CC(=O)NCC(=O)O[C@H](C)CBr

- 1: C1-C2-N4-C5 -179°; C2-N4-C5-C6 180°; N4-C5-C6-O7 -1°; C5-C6-O8-C9 178°; C6-O8-C9-C10 -157° | 0.0
- 2: C1-C2-N4-C5 -177°; C2-N4-C5-C6 174°; N4-C5-C6-O7 2°; C5-C6-O8-C9 -179°; C6-O8-C9-C10 -161° | 0.3
- 3: C1-C2-N4-C5 170°; C2-N4-C5-C6 -69°; N4-C5-C6-O7 -18°; C5-C6-O8-C9 178°; C6-O8-C9-C10 -157° | 1.6
- 4: C1-C2-N4-C5 -168°; C2-N4-C5-C6 79°; N4-C5-C6-O7 10°; C5-C6-O8-C9 179°; C6-O8-C9-C10 -156° | 3.5
- 5: C1-C2-N4-C5 170°; C2-N4-C5-C6 -76°; N4-C5-C6-O7 178°; C5-C6-O8-C9 -180°; C6-O8-C9-C10 -158° | 5.1